Conformers of C#CC/C=C\S[C@@H](C=C)[C@@H]1CO1, calculated (gas phase, atoms numbered as in the SMILES, hydrogens last, ±0.4 kJ/mol)

| conformer | shape | energy above the lowest (kJ/mol) |
| --- | --- | --- |
| 1 | C2-C3-C4-C5 140°; C4-C5-S6-C7 -148°; C5-S6-C7-C8 -67°; S6-C7-C8-C9 -11°; S6-C7-C10-C11 -101° | 0.0 |
| 2 | C2-C3-C4-C5 144°; C4-C5-S6-C7 -158°; C5-S6-C7-C8 161°; S6-C7-C8-C9 121°; S6-C7-C10-C11 151° | 0.4 |
| 3 | C2-C3-C4-C5 146°; C4-C5-S6-C7 -160°; C5-S6-C7-C8 174°; S6-C7-C8-C9 -118°; S6-C7-C10-C11 153° | 0.8 |
| 4 | C2-C3-C4-C5 -147°; C4-C5-S6-C7 162°; C5-S6-C7-C8 -173°; S6-C7-C8-C9 -111°; S6-C7-C10-C11 156° | 1.0 |
| 5 | C2-C3-C4-C5 -121°; C4-C5-S6-C7 -177°; C5-S6-C7-C8 -65°; S6-C7-C8-C9 -8°; S6-C7-C10-C11 -104° | 2.9 |